## Bond strengths of C=CC(SC=CN)c1ccc([N+](=O)[O-])cc1, computed (gas phase, 298.15 K, some bonds left out, ±0.6 kcal/mol)

| bond | radicals formed | bond dissociation enthalpy (kcal/mol) |
| --- | --- | --- |
| C-H | C=CC(SC=CN)c1c[c]c([N+](=O)[O-])cc1 + hydrogen atom ([H]) | 115.3 |
| C-H | C=CC(SC=CN)c1[c]cc([N+](=O)[O-])cc1 + hydrogen atom ([H]) | 112.8 |
| C-H | [CH]=CC(SC=CN)c1ccc([N+](=O)[O-])cc1 + hydrogen atom ([H]) | 111.4 |
| C-H | C=CC(SC=[C]N)c1ccc([N+](=O)[O-])cc1 + hydrogen atom ([H]) | 108.1 |
| C-H | C=[C]C(SC=CN)c1ccc([N+](=O)[O-])cc1 + hydrogen atom ([H]) | 107.6 |
| C-H | C=CC(S[C]=CN)c1ccc([N+](=O)[O-])cc1 + hydrogen atom ([H]) | 105.6 |
| C-N | [CH]=CSC(C=C)c1ccc([N+](=O)[O-])cc1 + amino radical ([NH2]) | 105.5 |
| C-S | C=CC([S])c1ccc([N+](=O)[O-])cc1 + [CH]=CN | 91.7 |
| N-H | C=CC(SC=C[NH])c1ccc([N+](=O)[O-])cc1 + hydrogen atom ([H]) | 86.6 |
| C-C | C=C[CH]SC=CN + O=[N+]([O-])c1cc[c]cc1 | 85.7 |
| C-C | vinyl radical ([CH]=C) + NC=CS[CH]c1ccc([N+](=O)[O-])cc1 | 82.6 |
| C-H | C=C[C](SC=CN)c1ccc([N+](=O)[O-])cc1 + hydrogen atom ([H]) | 79.8 |
| C-S | C=C[CH]c1ccc([N+](=O)[O-])cc1 + NC=C[S] | 36.0 |